**Geometry and vibrations, computed (isolated molecules, Å, at the energy minimum)**

C=C/C=C(/C=O)OC(F)(F)F, C6H5F3O2

16
C=C/C=C(/C=O)OC(F)(F)F C6H5F3O2
C -0.87 -1.14 -1.72
F -2.00 -1.70 -2.09
F 0.14 -1.74 -2.36
H -1.26 3.31 1.40
O 2.62 -1.48 0.70
H 1.30 -2.74 -0.17
C -0.60 1.40 0.79
C -0.45 2.60 1.37
C 0.42 -0.78 0.19
H -1.54 1.12 0.34
F -0.88 0.13 -2.11
C 0.48 0.44 0.75
C 1.53 -1.75 0.24
H 0.49 2.89 1.82
H 1.42 0.69 1.22
O -0.77 -1.26 -0.38

Frequencies (harmonic, cm-1): 38, 64, 93, 134, 154, 206, 228, 250, 353, 380, 442, 488, 536, 580, 640, 663, 697, 737, 856, 935, 944, 958, 1012, 1017, 1027, 1171, 1213, 1221, 1250, 1305, 1318, 1331, 1424, 1462, 1644, 1682, 1763, 2985, 3154, 3182, 3199, 3252
Zero-point energy: 275.1 kJ/mol
Entropy at 298.15 K (vibrations below 60 cm^-1 counted as 60): 428.7 J/(mol K)
Rotational constants (GHz): 1.304, 0.913, 0.600

C=C/C=C(\C=O)OC(F)(F)F, C6H5F3O2

16
C=C/C=C(\C=O)OC(F)(F)F C6H5F3O2
F -2.22 1.27 -0.78
C 2.62 1.54 0.42
F -2.49 -0.73 -1.49
H 0.02 1.37 0.81
C 1.88 0.44 0.20
H 2.16 2.45 0.79
F -3.78 0.04 0.06
O 1.03 -2.33 -0.53
H 3.68 1.54 0.25
C -0.07 -1.95 -0.21
C -0.39 -0.58 0.24
C 0.45 0.45 0.43
C -2.54 0.04 -0.40
O -1.74 -0.42 0.59
H -0.94 -2.63 -0.22
H 2.33 -0.47 -0.17

Frequencies (harmonic, cm-1): 33, 63, 90, 142, 160, 176, 256, 268, 353, 374, 440, 478, 499, 550, 638, 659, 687, 748, 893, 905, 941, 959, 1012, 1015, 1042, 1165, 1210, 1225, 1261, 1310, 1314, 1340, 1430, 1460, 1631, 1673, 1759, 2979, 3150, 3170, 3224, 3252
Zero-point energy: 274.8 kJ/mol
Entropy at 298.15 K (vibrations below 60 cm^-1 counted as 60): 429.1 J/(mol K)
Rotational constants (GHz): 1.795, 0.702, 0.562

CC(=O)n1ccc(C(=O)Oc2c(C)cc(NN)cc2N)n1, C13H15N5O3

36
CC(=O)n1ccc(C(=O)Oc2c(C)cc(NN)cc2N)n1 C13H15N5O3
C -0.02 -1.32 0.67
C -0.89 0.70 -0.11
C -1.89 2.79 0.54
H 0.47 -4.00 1.77
N 3.17 -2.83 0.42
H 4.36 -1.43 -1.61
O 5.23 -3.76 0.25
C -1.95 -0.82 -1.81
H 0.04 2.66 2.29
H -2.70 -0.76 -2.59
H 0.83 1.32 1.67
O 0.20 -0.18 -0.01
H -4.52 3.34 -1.29
C -0.84 1.86 0.66
H 3.10 -4.75 1.34
H -2.17 -1.68 -1.17
O -1.05 -1.64 1.19
N 2.35 -1.80 0.18
H -3.78 1.19 -1.77
C 4.53 -2.81 0.01
C -1.94 0.44 -0.99
H -2.92 5.08 -0.32
H -1.85 3.69 1.14
N -3.86 4.78 -0.08
N 0.26 2.13 1.47
N -4.03 3.42 -0.41
H -3.97 4.88 0.92
H -0.98 -0.99 -2.27
H 6.01 -1.67 -0.95
C -2.95 2.54 -0.32
H 4.78 -0.69 -0.08
C 1.19 -2.18 0.70
C 2.55 -3.86 1.08
C 4.96 -1.57 -0.71
C 1.26 -3.47 1.28
C -2.96 1.37 -1.09

Frequencies (harmonic, cm-1): 14, 30, 35, 61, 79, 84, 104, 122, 133, 136, 163, 184, 203, 223, 235, 241, 284, 300, 313, 337, 356, 377, 409, 420, 440, 506, 534, 552, 565, 567, 585, 607, 614, 633, 653, 656, 658, 711, 728, 783, 793, 816, 830, 837, 867, 914, 925, 962, 995, 1000, 1004, 1006, 1060, 1063, 1064, 1088, 1116, 1130, 1162, 1177, 1212, 1244, 1274, 1282, 1312, 1324, 1333, 1396, 1402, 1416, 1419, 1451, 1459, 1471, 1478, 1489, 1493, 1502, 1537, 1544, 1568, 1644, 1662, 1675, 1693, 1793, 1808, 3042, 3071, 3110, 3134, 3146, 3171, 3185, 3190, 3279, 3296, 3446, 3561, 3574, 3598, 3680
Zero-point energy: 740.5 kJ/mol
Entropy at 298.15 K (vibrations below 60 cm^-1 counted as 60): 614.6 J/(mol K)
Rotational constants (GHz): 0.838, 0.128, 0.121